# (AgBr)6 clusters (from a machine-learned potential, ±0.05 eV), computed

| isomer | shape | neighbours per atom | relative energy (eV) |
| --- | --- | --- | --- |
| A | round | 3.0 | 0.0 |
| B | round | 2.7 | 0.1 |
| C | compact | 2.3 | 0.4 |
| D | round | 2.7 | 0.5 |

Isomer A (Å):
atom,x,y,z
Br,3.396,-0.430,0.827
Ag,1.281,0.338,1.984
Br,-3.008,0.020,-0.451
Ag,-0.895,-0.754,-1.608
Br,1.314,-0.721,-2.844
Br,0.909,2.972,0.494
Br,-0.928,0.306,3.217
Ag,1.531,-1.902,-0.044
Ag,1.485,1.036,-1.030
Ag,-1.141,1.491,0.417
Ag,-1.096,-1.452,1.404
Br,-0.518,-3.385,-0.124

Neighbours:
Ag: 6 with 3 Br
Br: 6 with 3 Ag

Isomer B (Å):
12
Ag6Br6
Ag      1.825      2.137      0.715
Br      1.264      0.617      2.869
Ag     -0.353      2.154     -1.428
Br      1.648     -2.238     -1.179
Ag      2.071      0.344     -1.832
Br     -0.521      3.525      0.640
Ag     -0.705     -0.861     -1.242
Br     -0.140      0.654     -3.399
Ag     -0.944      0.949      1.299
Br      3.682      2.099     -0.997
Ag      1.472     -0.878      0.894
Br     -2.555     -0.813      0.475

Neighbours:
Ag: 4 with 3 Br, 2 with 2 Br
Br: 4 with 3 Ag, 2 with 2 Ag

Isomer C (Å):
Ag (2.65, 2.13, -1.03); Br (2.40, 0.18, -2.62); Ag (0.14, 3.11, 0.09); Br (2.36, 4.21, 0.30); Ag (0.11, 0.74, -1.72); Br (-1.89, 1.81, -0.63); Ag (-0.94, -0.55, 0.88); Br (-2.86, -2.17, 0.58); Ag (-0.88, -3.14, -0.51); Br (1.28, -3.81, -1.49); Ag (1.62, -1.57, -0.37); Br (1.42, 0.23, 1.42)

Neighbours:
Ag: 4 with 2 Br, 2 with 3 Br
Br: 4 with 2 Ag, 2 with 3 Ag

# (GeO2)3 clusters (±0.5 kcal/mol)

isomer  shape      neighbours per atom  relative energy (kcal/mol)
A       long       2.2                  0
B       flat       2.0                  24
C       long       2.2                  26
D       long       2.2                  30
E       long       2.2                  33
F       flattened  2.2                  39
G       compact    2.2                  44
H       compact    2.2                  45

Isomer A (Å):
Ge (-1.27, 1.71, -0.80); O (-1.58, 1.84, -2.38); O (-1.46, 0.44, 0.45); O (0.60, 0.97, 2.69); Ge (-0.78, 1.50, 1.70); O (-0.59, 2.77, 0.47); O (-1.68, 1.82, 3.20); O (0.01, 1.16, 5.78); Ge (-0.29, 1.29, 4.20)

Neighbours:
Ge: 2 with 3 O, 1 with 4 O
O: 4 with 2 Ge, 2 with 1 Ge

Isomer B (Å):
Ge (0.17, -1.17, -0.29); O (-1.16, -0.46, 0.60); O (1.25, -0.38, -1.20); O (0.10, -2.89, -0.02); Ge (-2.42, -1.14, 1.60); O (-3.60, -0.32, 2.34); O (-2.16, -2.86, 1.64); O (-0.86, -5.51, 1.08); Ge (-0.97, -3.91, 0.92)

Neighbours:
Ge: 3 with 3 O
O: 3 with 2 Ge, 3 with 1 Ge

Isomer C (Å):
O (1.35, 5.54, -3.54); Ge (-0.32, -0.44, -0.95); O (0.55, 0.98, -0.19); O (-0.26, 3.57, -1.66); Ge (0.46, 1.93, -1.67); O (1.97, 5.79, -2.03); O (1.94, 2.64, -2.39); O (-0.37, 0.59, -2.46); Ge (1.21, 4.26, -2.37)

Neighbours:
Ge: 2 with 4 O, 1 with 2 O
O: 4 with 2 Ge, 2 with 1 Ge

# (MgS)2 clusters (±0.5 kcal/mol)

isomer  shape    neighbours per atom  relative energy (kcal/mol)
A       flat     2.0                  0
B       flat     1.5                  47
C       compact  2.5                  50
D       flat     1.5                  58
E       flat     2.0                  77

Isomer A (Å):
Mg (-0.24, -0.01, 0.26); Mg (-0.80, 0.44, -2.25); S (-0.15, -1.60, -1.40); S (-0.89, 2.03, -0.59)

Neighbours:
Mg: 2 with 2 S
S: 2 with 2 Mg

Isomer B (Å):
atom,x,y,z
S,0.876,-3.712,0.836
S,-1.870,-3.015,-2.705
Mg,-0.487,-3.362,-0.909
Mg,2.608,-5.015,0.125

Neighbours:
Mg: 1 with 2 S, 1 with 1 S
S: 1 with 2 Mg, 1 with 1 Mg

Isomer C (Å):
4
Mg2S2
Mg      0.161      0.179      1.662
Mg      3.504     -0.375      2.999
S       1.580      1.035      3.431
S       2.400      1.068      1.393

Neighbours:
Mg: 2 with 2 S
S: 2 with 2 Mg and 1 S

# (Na2S)5 clusters (machine-learned potential, ±0.05 eV)

| isomer | shape | neighbours per atom | relative energy (eV) |
| --- | --- | --- | --- |
| A | compact | 3.1 | 0.0 |
| B | round | 3.3 | 0.0 |
| C | compact | 3.3 | 0.1 |
| D | compact | 3.2 | 0.2 |
| E | compact | 3.5 | 0.2 |

Isomer A (Å):
S (0.18, 0.39, 3.62); Na (-0.03, 0.27, 0.94); S (2.33, -0.80, -0.05); Na (-1.67, -1.31, 2.96); Na (-1.11, -0.63, -2.10); S (0.51, 0.88, -3.48); Na (-0.39, 2.74, 2.65); S (-0.93, 2.71, 0.04); Na (1.45, 1.68, -1.06); Na (0.44, -2.61, 0.20); Na (2.41, -0.71, -2.70); Na (-0.90, 2.88, -2.60); Na (-2.88, 0.97, 0.32); Na (2.46, -0.34, 2.56); S (-2.00, -1.54, 0.29)

Neighbours:
Na: 8 with 2 S, 1 with 4 S, 1 with 3 S
S: 3 with 5 Na, 2 with 4 Na

Isomer B (Å):
Na 2.097 -2.406 -1.893
S 2.074 -2.435 0.841
Na -0.096 -3.583 -0.038
Na -2.355 -0.329 -2.053
Na -0.459 2.663 0.656
Na 4.900 0.377 -4.220
Na 0.393 -0.358 -0.272
Na 1.806 -0.595 2.670
S 1.844 1.614 1.287
Na 1.822 2.173 -1.388
S -0.612 -2.261 -2.225
S -0.857 1.787 -1.768
S 3.078 0.058 -2.617
Na 3.486 -0.217 0.090
Na 0.436 -0.013 -3.372

Neighbours:
Na: 4 with 3 S, 4 with 2 S, 1 with 1 S, 1 with 4 S
S: 5 with 5 Na

Isomer C (Å):
S (1.82, -0.50, 2.81); S (1.11, -2.58, -1.11); Na (-0.01, 1.68, -2.83); Na (2.01, -2.65, 1.32); S (1.43, 1.91, -0.59); Na (-1.47, 2.18, -0.27); Na (-1.00, -2.00, -2.50); S (-2.03, 0.81, 1.95); Na (0.45, 1.77, 2.14); S (-2.12, 0.35, -2.19); Na (3.19, 1.02, 1.22); Na (-0.12, -0.48, 0.21); Na (-0.67, -0.70, 3.59); Na (2.33, -0.41, -1.68); Na (-3.51, -0.11, -0.00)

Neighbours:
Na: 7 with 2 S, 2 with 3 S, 1 with 5 S
S: 3 with 5 Na, 1 with 4 Na, 1 with 6 Na